Conformers (computed, gas phase, atoms numbered as in the SMILES, hydrogens last, from a machine-learned potential, ±0.4 kJ/mol)

**Cc1snc(CCCn2nc(N(C)N)nc2F)c1[N+](=O)[O-]**

{"conformer": "1", "shape": "N4-C5-C6-C7 113°; C5-C6-C7-C8 -54°; C6-C7-C8-N9 74°; C7-C8-N9-N10 52°; N10-C11-N12-C13 147°; hydrogen bond N14-H···O21 2.28 Å", "delta_e_kj_per_mol": 0.0}
{"conformer": "2", "shape": "N4-C5-C6-C7 -49°; C5-C6-C7-C8 -61°; C6-C7-C8-N9 -64°; C7-C8-N9-N10 79°; N10-C11-N12-C13 -155°", "delta_e_kj_per_mol": 14.8}
{"conformer": "3", "shape": "N4-C5-C6-C7 113°; C5-C6-C7-C8 -49°; C6-C7-C8-N9 75°; C7-C8-N9-N10 -118°; N10-C11-N12-C13 -152°", "delta_e_kj_per_mol": 15.6}
{"conformer": "4", "shape": "N4-C5-C6-C7 -15°; C5-C6-C7-C8 -61°; C6-C7-C8-N9 -45°; C7-C8-N9-N10 -62°; N10-C11-N12-C13 -150°", "delta_e_kj_per_mol": 21.1}

**O=C(O)c1cc(C[C@H](OC(=O)c2nnsn2)C(F)(F)F)on1**

{"conformer": "1", "shape": "O1-C2-O3-H23 0°; O1-C2-C4-C5 -5°; C5-C6-C7-C8 83°; C6-C7-C8-O9 -62°; C7-C8-O9-C10 110°", "delta_e_kj_per_mol": 0.0}
{"conformer": "2", "shape": "O1-C2-O3-H23 180°; O1-C2-C4-C5 -2°; C5-C6-C7-C8 -100°; C6-C7-C8-O9 -65°; C7-C8-O9-C10 100°; hydrogen bond O3-H···N22 2.14 Å", "delta_e_kj_per_mol": 0.7}
{"conformer": "3", "shape": "O1-C2-O3-H23 0°; O1-C2-C4-C5 -2°; C5-C6-C7-C8 -100°; C6-C7-C8-O9 -64°; C7-C8-O9-C10 100°", "delta_e_kj_per_mol": 1.3}
{"conformer": "4", "shape": "O1-C2-O3-H23 180°; O1-C2-C4-C5 -1°; C5-C6-C7-C8 -75°; C6-C7-C8-O9 55°; C7-C8-O9-C10 84°; hydrogen bond O3-H···N22 2.13 Å", "delta_e_kj_per_mol": 7.7}
{"conformer": "5", "shape": "O1-C2-O3-H23 0°; O1-C2-C4-C5 0°; C5-C6-C7-C8 -124°; C6-C7-C8-O9 -176°; C7-C8-O9-C10 87°", "delta_e_kj_per_mol": 8.4}

**CC(=O)Nc1c([C@H](C)c2cnccn2)cccc1[Si](C)(C)C**

{"conformer": "1", "shape": "C1-C2-N4-C5 170°; C2-N4-C5-C6 -117°; C5-C6-C7-C8 54°; C6-C7-C9-C10 -106°; C17-C18-Si19-C20 -158°; hydrogen bond N4-H···N14 1.97 Å", "delta_e_kj_per_mol": 0.0}
{"conformer": "2", "shape": "C1-C2-N4-C5 -177°; C2-N4-C5-C6 69°; C5-C6-C7-C8 -176°; C6-C7-C9-C10 41°; C17-C18-Si19-C20 8°", "delta_e_kj_per_mol": 0.6}
{"conformer": "3", "shape": "C1-C2-N4-C5 175°; C2-N4-C5-C6 68°; C5-C6-C7-C8 -179°; C6-C7-C9-C10 -133°; C17-C18-Si19-C20 -112°", "delta_e_kj_per_mol": 2.1}
{"conformer": "4", "shape": "C1-C2-N4-C5 172°; C2-N4-C5-C6 70°; C5-C6-C7-C8 -118°; C6-C7-C9-C10 -96°; C17-C18-Si19-C20 9°", "delta_e_kj_per_mol": 3.5}
{"conformer": "5", "shape": "C1-C2-N4-C5 173°; C2-N4-C5-C6 69°; C5-C6-C7-C8 -119°; C6-C7-C9-C10 -95°; C17-C18-Si19-C20 -111°", "delta_e_kj_per_mol": 3.8}

**CCc1ccc2c(c1)N[C@H](Br)C2**

{"conformer": "1", "shape": "C1-C2-C3-C4 -98°", "delta_e_kj_per_mol": 0.0}
{"conformer": "2", "shape": "C1-C2-C3-C4 91°", "delta_e_kj_per_mol": 0.1}
{"conformer": "3", "shape": "C1-C2-C3-C4 -95°", "delta_e_kj_per_mol": 19.3}